## Calculated bond lengths and angles (gas phase, atoms numbered as in the SMILES, hydrogens last)

### O=S(=O)(N[C@H]1CNC[C@H]2CCN[C@@H]3CCC[C@@]231)C1CCC1

bond: length (Å)
O1=S2: 1.432
S2=O3: 1.432
S2-N4: 1.641
N4-C5: 1.469
C5-C6: 1.552
C6-N7: 1.458
N7-C8: 1.465
C8-C9: 1.519
C9-C10: 1.521
C10-C11: 1.549
C11-N12: 1.489
N12-C13: 1.449
C13-C14: 1.512
C14-C15: 1.554
C15-C16: 1.565
C16-C17: 1.539
S2-C18: 1.765
C18-C19: 1.549
C19-C20: 1.546
C20-C21: 1.546
C17-C5: 1.544
C21-C18: 1.546
C17-C9: 1.547
C17-C13: 1.532

angle: value (degrees)
O1-S2-O3: 120.1
O1-S2-N4: 105.8
O1-S2-C18: 109.5
O3-S2-N4: 110.9
O3-S2-C18: 106.8
N4-S2-C18: 102.3
S2-N4-C5: 118.4
N4-C5-C6: 107.8
N4-C5-C17: 116.1
C6-C5-C17: 108.8
C5-C6-N7: 118.2
C6-N7-C8: 113.6
N7-C8-C9: 109.3
C8-C9-C10: 120.9

### Cc1nc(OC(=O)c2cnc(Cl)cc2[Si](C)(C)C[Si](C)(C)C)no1

bond: length (Å)
C1-C2: 1.479
C2:N3: 1.297
N3:C4: 1.363
C4-O5: 1.355
O5-C6: 1.374
C6=O7: 1.198
C6-C8: 1.474
C8:C9: 1.392
C9:N10: 1.336
N10:C11: 1.317
C11-Cl12: 1.729
C11:C13: 1.395
C13:C14: 1.393
C14-Si15: 1.916
Si15-C16: 1.865
Si15-C17: 1.874
Si15-C18: 1.863
C18-Si19: 1.876
Si19-C20: 1.870
Si19-C21: 1.870
Si19-C22: 1.872
C4:N23: 1.298
N23:O24: 1.399
O24:C2: 1.340
C14:C8: 1.411

angle: value (degrees)
C1-C2-N3: 128.7
C1-C2-O24: 117.8
N3-C2-O24: 113.5
C2-N3-C4: 101.1
N3-C4-O5: 122.4
N3-C4-N23: 116.7
O5-C4-N23: 120.8
C4-O5-C6: 114.6
O5-C6-O7: 122.0
O5-C6-C8: 112.2
O7-C6-C8: 125.8
C6-C8-C9: 119.9
C6-C8-C14: 119.7
C9-C8-C14: 120.4

### CC(=O)c1cnnnc1/C=N/[C@H]1CNC[C@H](C(F)(F)C(N)=O)C1

bond: length (Å)
C1-C2: 1.499
C2=O3: 1.210
C2-C4: 1.511
C4:C5: 1.382
C5:N6: 1.337
N6:N7: 1.320
N7:N8: 1.320
N8:C9: 1.338
C9-C10: 1.472
C10=N11: 1.268
N11-C12: 1.451
C12-C13: 1.538
C13-N14: 1.450
N14-C15: 1.454
C15-C16: 1.534
C16-C17: 1.506
C17-F18: 1.362
C17-F19: 1.371
C17-C20: 1.539
C20-N21: 1.345
C20=O22: 1.214
C16-C23: 1.526
C9:C4: 1.392
C23-C12: 1.527

angle: value (degrees)
C1-C2-O3: 124.3
C1-C2-C4: 115.9
O3-C2-C4: 119.6
C2-C4-C5: 120.7
C2-C4-C9: 125.1
C5-C4-C9: 114.2
C4-C5-N6: 122.9
C5-N6-N7: 119.6
N6-N7-N8: 121.1
N7-N8-C9: 120.6
N8-C9-C10: 115.3
N8-C9-C4: 121.7
C10-C9-C4: 123.0
C9-C10-N11: 119.1

### CC(=O)c1cnnnc1/C=N/[C@H]1CNC[C@@H](C(F)(F)C(N)=O)C1

bond: length (Å)
C1-C2: 1.502
C2=O3: 1.209
C2-C4: 1.507
C4:C5: 1.383
C5:N6: 1.336
N6:N7: 1.322
N7:N8: 1.318
N8:C9: 1.340
C9-C10: 1.471
C10=N11: 1.269
N11-C12: 1.447
C12-C13: 1.533
C13-N14: 1.452
N14-C15: 1.456
C15-C16: 1.532
C16-C17: 1.510
C17-F18: 1.370
C17-F19: 1.360
C17-C20: 1.539
C20-N21: 1.346
C20=O22: 1.213
C16-C23: 1.527
C9:C4: 1.391
C23-C12: 1.525

angle: value (degrees)
C1-C2-O3: 123.3
C1-C2-C4: 117.1
O3-C2-C4: 119.1
C2-C4-C5: 119.9
C2-C4-C9: 125.9
C5-C4-C9: 114.2
C4-C5-N6: 122.9
C5-N6-N7: 119.5
N6-N7-N8: 121.1
N7-N8-C9: 120.6
N8-C9-C10: 114.9
N8-C9-C4: 121.5
C10-C9-C4: 123.5
C9-C10-N11: 119.6